Enthalpies of isomers (computed, isolated molecules, 298.15 K, from a machine-learned potential, ±0.3 kcal/mol):

C8H18N4O2

| isomer | enthalpy above the lowest of these (kcal/mol) |
| --- | --- |
| NCC(=O)[C@]1(NN)CCCC[C@@H]1NO | 1.9 |
| NCC(=O)[C@]1(NN)CCCC[C@H]1NO | 0.0 |

C2H5FN2S2

| isomer | enthalpy above the lowest of these (kcal/mol) |
| --- | --- |
| FCNC(=S)NS | 0.0 |
| CSNC(=S)NF | 48.0 |

C11H18N4O2

| isomer | enthalpy above the lowest of these (kcal/mol) |
| --- | --- |
| CN(c1ncn[nH]1)[C@H]1CO[C@H]2COCC[C@@H]2C1 | 5.4 |
| CN(c1ncn[nH]1)[C@H]1CO[C@@H]2COCC[C@H]2C1 | 0.0 |
| CN(c1ncn[nH]1)[C@H]1CO[C@H]2COCC[C@H]2C1 | 4.5 |
| CN(c1ncn[nH]1)[C@H]1CO[C@@H]2COCC[C@@H]2C1 | 1.8 |

C12H26N4O2S

| isomer | enthalpy above the lowest of these (kcal/mol) |
| --- | --- |
| CN(C)[C@H]1CCC[C@@H](S(N)(=O)=O)[C@H]2NCCC[C@H]2N1 | 1.1 |
| CN(C)[C@H]1CCC[C@@H](S(N)(=O)=O)[C@H]2NCCC[C@@H]2N1 | 0.3 |
| CN(C)[C@H]1CCC[C@H](S(N)(=O)=O)[C@H]2NCCC[C@@H]2N1 | 0.0 |
| CN(C)[C@H]1CCC[C@H](S(N)(=O)=O)[C@H]2NCCC[C@H]2N1 | 4.7 |